# Computed proton affinities (gas phase, 298.15 K, from a machine-learned potential, ±0.4 kcal/mol)

## O=C(CCO)OO

ion formed,atom,proton affinity (kcal/mol)
OCCC(=[OH+])OO,O,196.9

## N#Cc1ccc(CC(C=O)c2cccs2)cc1

ion formed,atom,proton affinity (kcal/mol)
[NH+]#Cc1ccc(CC(C=O)c2cccs2)cc1,N,198.6
N#Cc1ccc(CC(C=[OH+])c2cccs2)cc1,O,191.0

## NCC1=CC1CCl

ion formed,atom,proton affinity (kcal/mol)
[NH3+]CC1=CC1CCl,N,220.5